Proton affinities of C#CCOC(=S)CC#CC (computed, gas phase, 298.15 K, from a machine-learned potential, ±0.5 kcal/mol):

ion formed	atom	proton affinity (kcal/mol)
C#CCOC(=[SH+])CC#CC	S	208.8
C#CC[OH+]C(=S)CC#CC	O	184.5